# Fish of single atoms of Mg, Mg15, computed

Start (Å):
Mg 6.05 -0.01 0.04
Mg 4.13 1.02 0.04
Mg 2.15 1.91 0.07
Mg 0.24 2.81 0.02
Mg -1.39 1.86 -0.03
Mg -2.85 0.39 -0.00
Mg -4.61 -0.92 -0.04
Mg -5.90 -2.13 -0.04
Mg -6.09 -0.01 0.08
Mg -5.99 2.14 0.00
Mg -4.42 0.97 0.06
Mg -1.35 -1.83 -0.09
Mg 0.36 -2.96 0.04
Mg 2.20 -2.04 0.01
Mg 4.08 -1.04 0.00

Relaxed: Mg15
Energy released: 4584 kJ/mol, ±2%

Relaxed positions (Å):
Mg 4.07 -0.30 0.60
Mg 2.92 2.48 1.27
Mg 1.82 0.00 2.44
Mg -0.23 2.25 1.23
Mg -1.34 1.45 -1.61
Mg -0.35 -1.31 -2.22
Mg -3.35 -0.99 -1.72
Mg -3.84 -1.50 1.29
Mg -5.94 0.17 -0.45
Mg -4.31 1.86 -2.17
Mg -3.16 1.34 0.72
Mg -1.65 -3.00 -0.18
Mg 1.50 -2.28 0.30
Mg -0.98 -0.59 1.40
Mg 1.45 0.60 -0.72

Heated to 2200 K, 1.5 ps at each temperature: Mg4 and 11 Mg

* * *

# Spiral of single atoms of Ca and F, Ca15F14

Start (Å):
F (-0.45, 1.09, -0.02); Ca (-1.91, -0.01, 0.01); Ca (-1.53, -2.09, 0.01); Ca (0.22, -3.10, -0.04); F (2.18, -2.71, -0.01); Ca (3.55, -1.12, 0.01); F (4.09, 0.79, -0.13); F (3.51, 2.81, 0.07); Ca (2.04, 4.28, 0.04); Ca (0.22, 4.94, -0.04); Ca (-1.96, 4.82, 0.09); F (-3.94, 3.88, 0.02); F (-5.20, 2.36, -0.08); Ca (-5.90, 0.33, 0.07); F (-6.00, -1.70, -0.01); Ca (-5.27, -3.59, 0.08); Ca (-4.08, -5.24, 0.08); F (-2.20, -6.40, -0.04); F (-0.41, -6.99, -0.05); F (1.84, -7.05, 0.02); Ca (3.86, -6.31, 0.00); F (5.47, -5.11, -0.03); Ca (6.76, -3.68, 0.00); Ca (7.73, -1.71, 0.07); F (7.99, 0.36, -0.06); Ca (7.86, 2.45, -0.02); F (7.09, 4.34, 0.02); Ca (5.93, 6.12, 0.06); F (4.58, 7.56, 0.04)

Relaxed: Ca15F14
Energy released: 4847 kJ/mol, ±2%

Relaxed positions (Å):
F (-2.35, 4.50, -0.57); Ca (-4.41, 4.25, -1.03); Ca (-1.12, -0.90, -1.35); Ca (1.61, -2.89, 1.83); F (3.46, -3.21, 2.91); Ca (5.17, -2.27, 2.07); F (6.96, -3.26, 1.45); F (3.58, 2.03, 0.81); Ca (2.02, 0.80, 0.07); Ca (-1.48, 2.58, -0.09); Ca (-6.09, 3.35, 2.13); F (-5.76, 4.73, 0.55); F (-4.85, 3.15, -2.84); Ca (-4.17, 1.12, -2.70); F (-5.37, 0.01, -1.35); Ca (-4.47, 0.23, 0.59); Ca (-1.15, -0.41, 2.30); F (0.01, -2.03, 2.99); F (1.28, -4.63, 0.60); F (2.49, -7.30, -1.66); Ca (2.11, -5.39, -1.22); F (2.80, -3.66, -2.35); Ca (3.90, -1.97, -1.66); Ca (7.59, -2.41, -0.41); F (9.29, -1.13, -0.26); Ca (8.72, 0.73, 0.62); F (7.21, 2.02, -0.09); Ca (5.33, 1.00, 0.16); F (3.74, 0.24, -1.32)

* * *

# Spiral of single atoms of Mg, Mg29

Start (Å):
Mg (-0.49, 1.18, 0.01); Mg (-1.99, -0.03, 0.03); Mg (-1.64, -2.10, -0.06); Mg (0.15, -3.22, -0.04); Mg (2.20, -2.72, -0.04); Mg (3.75, -1.28, 0.01); Mg (4.30, 0.95, -0.05); Mg (3.52, 2.83, 0.07); Mg (2.08, 4.48, 0.13); Mg (0.19, 5.12, 0.01); Mg (-2.10, 4.99, -0.00); Mg (-3.97, 4.11, -0.02); Mg (-5.22, 2.46, -0.07); Mg (-6.09, 0.50, -0.02); Mg (-6.22, -1.71, 0.01); Mg (-5.61, -3.69, -0.03); Mg (-4.10, -5.42, -0.01); Mg (-2.41, -6.52, 0.12); Mg (-0.45, -7.18, 0.10); Mg (1.84, -7.33, 0.01); Mg (3.88, -6.54, -0.01); Mg (5.68, -5.39, -0.03); Mg (6.97, -3.81, -0.04); Mg (7.97, -1.66, 0.09); Mg (8.21, 0.36, 0.03); Mg (8.13, 2.46, 0.02); Mg (7.33, 4.44, -0.07); Mg (6.09, 6.19, -0.04); Mg (4.63, 7.80, -0.08)

Relaxed: Mg29
Energy released: 6043 kJ/mol, ±2%

Heated to 2200 K, 1.5 ps at each temperature: Mg23 and 6 Mg

* * *

# Tree of single atoms of C and F, C6F6

Start (Å):
F (0.11, 0.05, 0.03); C (0.00, 1.24, 0.03); F (-0.17, 2.50, 0.01); C (0.01, 3.65, -0.04); F (0.05, 4.86, -0.04); C (-0.10, 6.14, 0.07); F (-2.59, 2.58, -0.07); C (-1.34, 2.18, 0.04); F (1.43, 2.25, 0.09); C (2.57, 2.67, -0.06); F (-1.77, 4.81, 0.02); C (1.66, 4.64, 0.06)

Relaxed: C2F3, C3F and CF2
Energy released: 4518 kJ/mol, ±2%

Relaxed positions (Å):
F -1.06 -1.71 0.07
C -0.63 -0.48 0.10
F -0.78 1.83 0.14
C 1.27 5.06 -0.18
F 0.34 8.29 -0.88
C -0.21 7.84 0.20
F -2.65 0.70 0.07
C -1.33 0.63 0.10
F 2.22 1.54 0.24
C 2.29 2.80 0.48
F -1.28 7.22 -0.21
C 1.68 3.85 0.02

Heated to 2200 K, 1.5 ps at each temperature: C5F4 and CF2